Star of single atoms of H, Na and O, Na7H7O7, calculated

Start (Å):
O 0.08 6.47 -0.04
H -0.58 4.84 -0.14
Na -1.19 2.97 0.15
O -1.75 1.21 -0.04
H -2.25 -0.69 0.01
Na -2.92 -2.33 -0.04
O -3.49 -4.15 -0.04
H -1.59 -3.74 -0.02
Na -0.24 -2.60 -0.09
O 1.30 -1.60 -0.02
H 2.90 -0.44 -0.10
Na 4.44 0.77 0.03
O 5.98 1.79 -0.09
H 2.70 2.06 -0.13
Na 0.93 2.05 -0.11
O -2.85 1.99 0.01
H -4.82 1.98 -0.07
Na -4.26 0.75 0.07
O 1.83 -3.62 -0.08
H 3.16 -4.84 0.05
Na 2.84 -2.32 -0.04

Relaxed: Na7H6O7 and H
Energy released: 36.8 eV, ±2%

Relaxed positions (Å):
O 0.09 3.02 -1.50
H 0.21 3.62 -2.23
Na -1.56 2.52 -0.30
O -3.08 0.09 0.60
H -2.10 0.30 0.75
Na -1.68 -0.71 -1.13
O -0.99 -2.71 -1.29
H -1.51 -3.40 -1.70
Na 0.79 -3.16 -0.20
O -0.61 0.60 0.45
H -0.13 0.18 1.17
Na 5.09 1.40 0.13
O 6.04 -0.46 0.65
H 3.14 0.69 -0.12
Na 1.28 1.48 -0.58
O -3.50 1.36 -0.12
H -6.17 3.19 0.88
Na -4.89 0.89 1.38
O 2.69 -3.08 0.73
H 3.09 -3.82 1.18
Na 4.03 -1.44 0.50

Heated to 2200 K, 1.5 ps at each temperature: Na7H5O6 and H2O (water)